Calculated electron affinities of radicals (isolated molecules, 298.15 K, ±0.6 kcal/mol):

radical	anion	electron affinity (kcal/mol)
CC(C)C([N]C(=O)c1ccccc1)C(C)(C)C	CC(C)C([N-]C(=O)c1ccccc1)C(C)(C)C	69.2
C=C([O])Cc1ccc([N+](=O)[O-])cc1	C=C([O-])Cc1ccc([N+](=O)[O-])cc1	56.6